Distorted molecules: computed positions (Å), relaxed positions (Å), forces (meV/Å, ±9) and work on the way back, half of force times distance (meV); atoms in the order of the SMILES, hydrogens last

# NCC[C@H](Cc1ccccc1)N=O

atom x y z x0 y0 z0 Fx Fy Fz work
N1 3.108 -0.066 2.022 3.108 -0.066 2.022 -15 73 86 0
C2 2.818 -1.418 1.545 2.818 -1.418 1.545 -1556 668 2848 0
C3 1.320 -1.622 1.378 1.320 -1.622 1.378 -63 -3 103 0
C4 0.658 -0.608 0.448 0.658 -0.608 0.448 -21 -42 -23 0
C5 -0.841 -0.861 0.307 -0.841 -0.861 0.307 13 38 25 0
C6 -1.530 0.196 -0.515 -1.530 0.196 -0.515 0 -25 21 0
C7 -1.913 1.403 0.070 -1.913 1.403 0.070 -2 19 3 0
C8 -2.515 2.400 -0.688 -2.515 2.400 -0.688 5 -16 -10 0
C9 -2.741 2.201 -2.046 -2.741 2.201 -2.046 -15 35 13 0
C10 -2.363 1.003 -2.638 -2.363 1.003 -2.638 17 -27 13 0
C11 -1.760 0.007 -1.875 -1.760 0.007 -1.875 -10 9 -38 0
N12 1.274 -0.792 -0.890 1.274 -0.792 -0.890 -5 -10 7 0
O13 2.082 0.063 -1.171 2.082 0.063 -1.171 22 14 -8 0
H14 4.062 -0.013 2.352 4.062 -0.013 2.352 9 2 5 0
H15 3.035 0.593 1.258 3.035 0.593 1.258 13 15 -29 0
H16 3.178 -2.123 2.294 3.178 -2.123 2.294 -41 3 69 0
H17 3.289 -1.642 0.683 3.330 -1.662 0.608 1668 -746 -3058 156
H18 1.127 -2.630 1.001 1.127 -2.630 1.001 -6 -5 -8 0
H19 0.835 -1.529 2.351 0.835 -1.529 2.351 -14 -3 -11 0
H20 0.856 0.411 0.783 0.856 0.411 0.783 -1 24 11 0
H21 -0.985 -1.844 -0.143 -0.985 -1.844 -0.143 -6 -11 -3 0
H22 -1.270 -0.893 1.310 -1.270 -0.893 1.310 3 -3 -11 0
H23 -1.742 1.561 1.128 -1.742 1.561 1.128 -1 -4 -1 0
H24 -2.810 3.329 -0.219 -2.810 3.329 -0.219 -1 0 -1 0
H25 -3.211 2.975 -2.637 -3.211 2.975 -2.637 4 -5 2 0
H26 -2.537 0.840 -3.692 -2.537 0.840 -3.692 0 1 -9 0
H27 -1.463 -0.923 -2.342 -1.463 -0.923 -2.342 3 -1 6 0

Sum of the work: 156 meV. Energy above the relaxed shape: 143 meV

# CS(=O)(=O)c1cccc(/C=C\C=O)c1

atom x y z x0 y0 z0 Fx Fy Fz work
C1 1.179 -2.079 2.659 1.249 -2.110 2.600 4204 -595 -3833 269
S2 -0.355 -1.401 2.638 -0.377 -1.421 2.637 -1773 -1858 -1073 39
O3 -1.267 -2.442 2.225 -1.295 -2.444 2.232 184 716 -3 -3
O4 -0.484 -0.783 3.883 -0.536 -0.743 3.889 -721 1511 2329 56
C5 -0.318 -0.161 1.408 -0.330 -0.199 1.360 -1499 -5541 -2967 185
C6 0.022 1.044 1.675 0.084 1.093 1.669 1712 6546 1948 208
C7 0.053 2.073 0.746 0.107 2.046 0.658 267 -941 -4520 219
C8 -0.183 1.734 -0.641 -0.268 1.703 -0.636 -1352 -1584 2010 87
C9 -0.634 0.397 -0.967 -0.670 0.401 -0.948 578 639 1380 4
C10 -1.078 0.030 -2.331 -1.093 0.008 -2.301 -2589 -2557 5562 131
C11 -0.497 0.376 -3.387 -0.515 0.363 -3.462 70 1097 -7327 267
C12 0.657 1.182 -3.537 0.744 1.111 -3.583 2972 27 -1626 166
O13 1.189 1.490 -4.604 1.166 1.511 -4.649 -1337 44 18 15
C14 -0.656 -0.555 0.076 -0.721 -0.549 0.077 -563 515 0 20
H15 1.957 -1.268 2.791 1.971 -1.328 2.818 -895 -931 54 22
H16 1.424 -2.591 1.600 1.426 -2.554 1.624 -667 1270 2149 49
H17 1.333 -2.877 3.348 1.267 -2.872 3.377 -432 -259 895 27
H18 0.275 1.437 2.637 0.343 1.344 2.687 24 -689 891 55
H19 0.448 3.061 0.867 0.397 3.062 0.881 -172 282 869 11
H20 -0.301 2.451 -1.423 -0.286 2.462 -1.405 381 640 -135 5
H21 -1.900 -0.714 -2.358 -1.962 -0.640 -2.345 479 662 -38 9
H22 -0.904 0.091 -4.414 -0.951 0.045 -4.401 444 144 1499 -4
H23 1.331 1.293 -2.734 1.322 1.266 -2.660 318 464 1921 63
H24 -1.072 -1.558 -0.079 -1.070 -1.555 -0.117 367 399 -5 1

Sum of the work: 1901 meV. Energy above the relaxed shape: 1864 meV